Calculated positions (Å), relaxed molecules. Atoms in no particular order

33
C14H16O3
C 2.153 -0.992 -1.363
C 1.834 -2.374 0.587
O -3.448 0.588 2.189
H 4.655 0.045 -0.836
H -2.318 4.547 -0.397
H -0.179 -2.928 1.031
C -2.614 1.141 1.317
C -2.415 2.609 1.547
H 0.369 -0.484 -2.432
H -3.513 -0.368 1.932
H 4.853 -1.416 -1.835
C -0.082 -1.706 -0.735
C -1.354 4.146 -0.110
O 4.006 -1.724 0.034
C -1.574 -1.713 -0.951
C 0.774 -1.015 -1.580
H -1.810 -1.221 -1.895
H 2.787 -0.450 -2.048
H -3.340 3.120 1.267
H 2.266 -2.899 1.426
C 4.888 -1.020 -0.818
H -0.272 2.811 1.080
H -2.301 2.743 2.625
O -3.045 -1.599 0.926
H 5.881 -1.167 -0.408
C -2.285 -0.982 0.168
H -1.967 -2.729 -0.979
C 0.471 -2.386 0.357
H -1.349 0.926 -0.360
C -2.024 0.430 0.320
C 2.683 -1.674 -0.274
H -0.481 4.548 -0.601
C -1.250 3.196 0.817

Bonds of each atom but hydrogen, with their lengths:
C1: C16 1.396, H18 1.079, C31 1.390
C2: H20 1.080, C28 1.382, C31 1.397
O3: C7 1.327, H10 0.992
C7: O3 1.327, C8 1.499, C30 1.359
C8: C7 1.499, H19 1.093, H23 1.092, C33 1.495
C12: C15 1.508, C16 1.387, C28 1.400
C13: H5 1.083, H32 1.079, C33 1.331
O14: C21 1.414, C31 1.359
C15: C12 1.508, H17 1.090, C26 1.514, H27 1.090
C16: C1 1.396, H9 1.083, C12 1.387
C21: H4 1.090, H11 1.092, O14 1.414, H25 1.084
O24: C26 1.238
C26: C15 1.514, O24 1.238, C30 1.444
C28: C2 1.382, H6 1.082, C12 1.400
C30: C7 1.359, C26 1.444, H29 1.079
C31: C1 1.390, C2 1.397, O14 1.359
C33: C8 1.495, C13 1.331, H22 1.083

Double bonds: C7=C30, C13=C33, O24=C26
Aromatic bonds: C1:C16, C1:C31, C2:C28, C2:C31, C12:C16, C12:C28

SMILES: C=CC/C(O)=C/C(=O)Cc1ccc(OC)cc1

Atoms in the order of the SMILES: C13, C33, C8, C7, O3, C30, C26, O24, C15, C12, C28, C2, C31, O14, C21, C1, C16

---

24
C7H13NO2S
H -0.199 0.165 -2.557
O 0.674 2.037 2.080
H -1.751 1.337 -1.236
H -3.125 0.471 -0.536
N -1.742 -0.733 -1.502
H 2.094 1.116 3.364
C 1.964 1.952 2.689
H 2.076 2.467 0.555
H -0.295 -1.606 -2.703
H -3.217 -1.925 -0.665
C -0.383 -0.767 -2.019
H -1.553 0.446 0.279
C 0.681 -0.919 -0.949
O 0.923 0.260 -0.374
H -1.914 -2.813 -1.471
C 1.791 1.696 1.261
H 2.805 -0.011 0.430
C -2.048 0.438 -0.699
H -1.645 -2.112 0.132
H 1.456 -0.400 1.510
H 2.381 2.897 3.010
C -2.142 -1.958 -0.837
S 1.361 -2.336 -0.514
C 1.808 0.296 0.750

Bonds of each atom but hydrogen, with their lengths:
O2: C7 1.429, C16 1.426
N5: C11 1.454, C18 1.452, C22 1.450
C7: O2 1.429, H6 1.082, C16 1.461, H21 1.082
C11: H1 1.092, N5 1.454, H9 1.086, C13 1.517
C13: C11 1.517, O14 1.334, S23 1.631
O14: C13 1.334, C24 1.431
C16: O2 1.426, C7 1.461, H8 1.084, C24 1.490
C18: H3 1.088, H4 1.090, N5 1.452, H12 1.096
C22: N5 1.450, H10 1.089, H15 1.089, H19 1.100
S23: C13 1.631
C24: O14 1.431, C16 1.490, H17 1.091, H20 1.089

Double bond: C13=S23

SMILES: CN(C)CC(=S)OC[C@@H]1CO1

Atoms in the order of the SMILES: C18, N5, C22, C11, C13, S23, O14, C24, C16, C7, O2